Reaction thermochemistry, calculated (gas phase, 298.15 K, from a machine-learned potential, ±0.7 kcal/mol)

| reaction | heat of reaction (kcal/mol) | ΔG (kcal/mol) |
| --- | --- | --- |
| CC + CC(=O)NCCCC1CC1 → CC(=O)NCCC(C)C1CC1 + C | -4.2 | -2.9 |
| CCC(C)C1CC1 + CNC(C)=O → CC(=O)NCCC(C)C1CC1 + C | -5.3 | -1.6 |
| CC(=O)NCCC(C)C(=O)O + O → CC(=O)NCCC(C)C=O + OO | 88.3 | 87.3 |
| CC(=O)O + CC(C=O)CCN → CC(=O)NCCC(C)C=O + O | -7.0 | -5.2 |
| CC(=O)NCCC(C)O + Cl → CC(=O)NCCC(C)Cl + O | -2.2 | -3.7 |
| CC(=O)NCCC(C)(Cl)Cl + Cl → CC(=O)NCCC(C)Cl + ClCl | 27.2 | 26.0 |